Acidities, calculated (gas phase, 298.15 K, machine-learned potential, ±2 kJ/mol)

CSC(Cc1ccc(F)cc1)OC(C)=O:

ion formed: atom; deprotonation enthalpy (kJ/mol)
- [CH2-]C(=O)OC(Cc1ccc(F)cc1)SC: C; 1511

CC(=O)C1C=CC=CC1=O:

- CC(=O)[c-]1ccccc1=O: C; 1317
- [CH2-]C(=O)C1C=CC=CC1=O: C; 1494

C#CCNC(=O)CC(C)(C)C:

- C#CC[N-]C(=O)CC(C)(C)C: N; 1474
- [C-]#CCNC(=O)CC(C)(C)C: C; 1545
- C#CCNC(=O)[CH-]C(C)(C)C: C; 1546

COCNC(=O)C(N)O:

- COC[N-]C(=O)C(N)O: N; 1461
- COCNC(=O)C(N)[O-]: O; 1494
- COCNC(=O)C([NH-])O: N; 1560
- COCNC(=O)[C-](N)O: C; 1563

CCc1nc(C(=O)O)c[nH]1:

- CCc1nc(C(=O)O)c[n-]1: N; 1387
- CCc1nc(C(=O)[O-])c[nH]1: O; 1466

CPc1ccc(N)cc1:

- CPc1ccc([NH-])cc1: N; 1504